Computed electron affinities of radicals (isolated molecules, 298.15 K, ±0.02 eV)

{"radical": "C[C](C)C(=O)C(=O)C(F)(F)F", "anion": "C[C-](C)C(=O)C(=O)C(F)(F)F", "electron_affinity_ev": 2.446}
{"radical": "C[C](C)C(=O)C(=O)Br", "anion": "C[C-](C)C(=O)C(=O)Br", "electron_affinity_ev": 2.463}